Enthalpies of isomers (calculated, gas phase, 298.15 K)

C10H13NO2 (±0.02 eV)

isomer: relative enthalpy (eV)
CC(C)Cc1cccc(ON=O)c1: 2.911
COCC/C(=N\O)c1ccccc1: 2.512
COc1ccc(CO/C=C\N)cc1: 1.990
CN(C)C(=O)COc1ccccc1: 0.896
CC(=O)Oc1cccc(C(C)C)n1: 0.000

C12H14FNO (±0.011 eV)

CC(=O)/C=C\N(C)Cc1ccc(F)cc1: 0.190
CC(=O)/C=C/N(C)Cc1ccc(F)cc1: 0.000

C10H9ClF3N (±0.011 eV)

C/N=C(/Cl)Cc1ccc(C(F)(F)F)cc1: 0.262
C/N=C(\Cl)Cc1ccc(C(F)(F)F)cc1: 0.000